## Electron affinities of radicals (computed, isolated molecules, 298.15 K, ±0.02 eV)

{"radical": "COC1[CH]C(=O)N(S)C1", "anion": "COC1[CH-]C(=O)N(S)C1", "electron_affinity_ev": 2.121}
{"radical": "COC1CC(=O)N([S])C1", "anion": "COC1CC(=O)N([S-])C1", "electron_affinity_ev": 2.179}
{"radical": "CSCC(N)[CH]C(N)=O", "anion": "CSCC(N)[CH-]C(N)=O", "electron_affinity_ev": 1.794}
{"radical": "CSCC(N)CC([NH])=O", "anion": "CSCC(N)CC([NH-])=O", "electron_affinity_ev": 3.134}
{"radical": "O=C[C]1CCN(F)C1", "anion": "O=C[C-]1CCN(F)C1", "electron_affinity_ev": 1.936}
{"radical": "OCCC1CCC=C1[S]", "anion": "OCCC1CCC=C1[S-]", "electron_affinity_ev": 2.541}
{"radical": "[CH2]S(=O)(=O)OCSC", "anion": "[CH2-]S(=O)(=O)OCSC", "electron_affinity_ev": 2.642}